## Bond dissociation enthalpies, calculated (isolated molecules, 298.15 K, ±2 kJ/mol)

### C=CCOC(=O)c1cccc([N+](=O)[O-])c1

bond: radicals formed | bond dissociation enthalpy (kJ/mol)
- C-H: C=CCOC(=O)c1[c]c([N+](=O)[O-])ccc1 + [H] (hydrogen atom) | 487
- C-H: C=CCOC(=O)c1cc[c]c([N+](=O)[O-])c1 + [H] (hydrogen atom) | 484
- C-H: C=CCOC(=O)c1[c]ccc([N+](=O)[O-])c1 + [H] (hydrogen atom) | 480
- C-H: C=CCOC(=O)c1c[c]cc([N+](=O)[O-])c1 + [H] (hydrogen atom) | 476
- C-H: [CH]=CCOC(=O)c1cccc([N+](=O)[O-])c1 + [H] (hydrogen atom) | 466
- C-H: C=[C]COC(=O)c1cccc([N+](=O)[O-])c1 + [H] (hydrogen atom) | 459
- C-C: C=CCO[C]=O + O=[N+]([O-])c1c[c]ccc1 | 450
- C-O: C=CC[O] + O=[C]c1cccc([N+](=O)[O-])c1 | 425
- C-C: [CH]=C (vinyl radical) + [CH2]OC(=O)c1cccc([N+](=O)[O-])c1 | 417
- C-H: C=C[CH]OC(=O)c1cccc([N+](=O)[O-])c1 + [H] (hydrogen atom) | 349
- C-O: [CH2]C=C (allyl radical) + [O]C(=O)c1cccc([N+](=O)[O-])c1 | 316
- C-N: C=CCOC(=O)c1c[c]ccc1 + O=[N+][O-] | 305

### OCc1cccc(F)n1

- C-F: OCc1ccc[c]n1 + [F] (fluorine atom) | 530
- C-H: OCc1cc[c]c(F)n1 + [H] (hydrogen atom) | 485
- C-H: OCc1[c]ccc(F)n1 + [H] (hydrogen atom) | 480
- C-H: OCc1c[c]cc(F)n1 + [H] (hydrogen atom) | 473
- O-H: [O]Cc1cccc(F)n1 + [H] (hydrogen atom) | 443
- C-C: [CH2]O + Fc1ccc[c]n1 | 412
- C-O: [OH] (hydroxyl radical) + [CH2]c1cccc(F)n1 | 349
- C-H: O[CH]c1cccc(F)n1 + [H] (hydrogen atom) | 329

### O=CCC(=O)OCC(=O)O

- O-H: [O]C(=O)COC(=O)CC=O + [H] (hydrogen atom) | 468
- C-O: O=[C]COC(=O)CC=O + [OH] (hydroxyl radical) | 459
- C-O: O=[C]CC=O + [O]CC(=O)O | 424
- C-H: O=CCC(=O)O[CH]C(=O)O + [H] (hydrogen atom) | 393
- C-H: O=C[CH]C(=O)OCC(=O)O + [H] (hydrogen atom) | 382
- C-C: [CH2]OC(=O)CC=O + O=[C]O | 378
- C-H: O=[C]CC(=O)OCC(=O)O + [H] (hydrogen atom) | 377
- C-C: [CH2]C=O + O=[C]OCC(=O)O | 361
- C-O: [O]C(=O)CC=O + [CH2]C(=O)O | 354
- C-C: [CH]=O (formyl radical) + [CH2]C(=O)OCC(=O)O | 326